Reaction enthalpies from bond strengths (computed, isolated molecules, 298.15 K, bond dissociation enthalpies in kJ/mol, ±2 kJ/mol)

C=COC(=O)CCO + hydrogen ([H][H]) -> O=CCCO + vinyl alcohol (C=CO)
Broken: C-O in C=COC(=O)CCO 323, H-H in hydrogen ([H][H]) 435
Formed: C-H in O=CCCO 377, O-H in vinyl alcohol (C=CO) 358
ΔH = 758 - 735 = 23 kJ/mol

C=COC(=O)CS + hydrogen ([H][H]) -> ethylene (C=C) + O=C(O)CS
Broken: C-O in C=COC(=O)CS 420, H-H in hydrogen ([H][H]) 435
Formed: C-H in ethylene (C=C) 462, O-H in O=C(O)CS 458
ΔH = 855 - 920 = -65 kJ/mol

C=COC(=O)CSC + methane (C) -> methyl vinyl ether (C=COC) + CSCC=O
Broken: O-C in C=COC(=O)CSC 316, C-H in methane (C) 438
Formed: O-C in methyl vinyl ether (C=COC) 268, C-H in CSCC=O 377
ΔH = 754 - 645 = 109 kJ/mol

C=COC(=O)C[N+](=O)[O-] + hydrogen fluoride (F) -> O=C(F)C[N+](=O)[O-] + vinyl alcohol (C=CO)
Broken: C-O in C=COC(=O)C[N+](=O)[O-] 317, F-H in hydrogen fluoride (F) 570
Formed: C-F in O=C(F)C[N+](=O)[O-] 494, O-H in vinyl alcohol (C=CO) 358
ΔH = 887 - 852 = 35 kJ/mol